Isomers, calculated (gas phase, 298.15 K)

C15H22 (±0.2 kcal/mol)

isomer: ΔH relative to the lowest isomer listed (kcal/mol)
CCc1cccc(/C=C\CC(C)(C)C)c1: 2.1
CCc1cccc(/C=C/CC(C)(C)C)c1: 0.0

C10H18Si (±0.2 kcal/mol)

C=C[C@H]([SiH3])C[C@H](C=C)C1CC1: 0.1
C=C[C@H]([SiH3])C[C@@H](C=C)C1CC1: 0.0

C6H14N4OSi (±0.5 kcal/mol)

CCOC[Si](C)(C)c1nn[nH]n1: 40.9
C[C@H](Oc1nn[nH]n1)[Si](C)(C)C: 34.5
Cc1nnc(NO[Si](C)(C)C)[nH]1: 13.5
C[Si](C)(CCO)c1n[nH]c(N)n1: 0.0

C7H14O2Si (±0.5 kcal/mol)

C=CCC(=O)O[C@H](C)C[SiH3]: 34.6
C=CC[C@H](C)OC(=O)C[SiH3]: 31.8
C[Si](C)(C)CC(=O)CC=O: 4.6
C[Si](C)(C)CC(=O)/C=C\O: 0.0

C12H10O2 (±0.6 kcal/mol)

O=Cc1cccc(Cc2ccco2)c1: 30.5
COc1ccc2cccc(C=O)c2c1: 19.0
COc1cccc2ccc(C=O)cc12: 18.6
O=Cc1cccc2ccc(CO)cc12: 14.5
CC(=O)c1ccc2cccc(O)c2c1: 2.6
CC(=O)Oc1ccc2ccccc2c1: 0.0

C5H7F3N2O (±0.2 kcal/mol)

C/N=C(/CC(N)=O)C(F)(F)F: 2.4
C/N=C(\CC(N)=O)C(F)(F)F: 0.0

C13H11ClO (±0.7 kcal/mol)

C#C[C@H](/C=C/c1ccc(Cl)cc1)OC=C: 80.2
C#CC(=C)CO/C=C\c1ccc(Cl)cc1: 75.6
Oc1cccc(Cc2ccc(Cl)cc2)c1: 0.0

C3H6FNO3S (±0.19 kcal/mol)

C[S@](=O)[C@@H](F)C[N+](=O)[O-]: 0.6
C[S@](=O)[C@H](F)C[N+](=O)[O-]: 0.0